## Conformers (calculated, isolated molecules, atoms numbered as in the SMILES, hydrogens last, machine-learned potential, ±0.1 kcal/mol)

### COc1ccc(C(=O)O)c(C(F)F)c1F

{"conformer": "1", "shape": "C1-O2-C3-C4 0°; C5-C6-C7-O8 34°; C6-C7-O9-H21 -179°; C6-C10-C11-F12 38°", "energy_above_the_lowest_kcal_per_mol": 0.00}
{"conformer": "2", "shape": "C1-O2-C3-C4 -149°; C5-C6-C7-O8 -161°; C6-C7-O9-H21 -178°; C6-C10-C11-F12 -118°", "energy_above_the_lowest_kcal_per_mol": 0.14}
{"conformer": "3", "shape": "C1-O2-C3-C4 1°; C5-C6-C7-O8 -28°; C6-C7-O9-H21 180°; C6-C10-C11-F12 -55°", "energy_above_the_lowest_kcal_per_mol": 1.16}
{"conformer": "4", "shape": "C1-O2-C3-C4 0°; C5-C6-C7-O8 34°; C6-C7-O9-H21 -3°; C6-C10-C11-F12 46°", "energy_above_the_lowest_kcal_per_mol": 1.89}
{"conformer": "5", "shape": "C1-O2-C3-C4 -145°; C5-C6-C7-O8 -36°; C6-C7-O9-H21 179°; C6-C10-C11-F12 -36°", "energy_above_the_lowest_kcal_per_mol": 2.32}

### COc1ccc(C(C)=O)cc1Cl

{"conformer": "1", "shape": "C1-O2-C3-C4 -1°; C5-C6-C7-C8 179°", "energy_above_the_lowest_kcal_per_mol": 0.00}
{"conformer": "2", "shape": "C1-O2-C3-C4 0°; C5-C6-C7-C8 0°", "energy_above_the_lowest_kcal_per_mol": 0.17}